## Enthalpies of homolysis, computed (isolated molecules, 298.15 K, ±0.5 kcal/mol)

### CCc1ccc(OC(C)=O)s1

bond: radicals formed | enthalpy of homolysis (kcal/mol)
C-C: [CH3] + [CH2]c1ccc(OC(C)=O)s1 | 74.3
C-C: [CH2]C + CC(=O)Oc1cc[c]s1 | 107.1
C-O: CCc1cc[c]s1 + CC([O])=O | 99.5
C-O: CCc1ccc([O])s1 + C[C]=O | 58.1
C-C: CCc1ccc(O[C]=O)s1 + [CH3] | 93.2
C-H: [CH2]Cc1ccc(OC(C)=O)s1 + [H] | 101.6
C-H: C[CH]c1ccc(OC(C)=O)s1 + [H] | 84.5
C-H: CCc1[c]cc(OC(C)=O)s1 + [H] | 114.9
C-H: CCc1c[c]c(OC(C)=O)s1 + [H] | 116.1
C-H: [CH2]C(=O)Oc1ccc(CC)s1 + [H] | 98.0

### CCOCN1CC1Br

C-C: [CH3] + [CH2]OCN1CC1Br | 88.0
C-O: [CH2]C + [O]CN1CC1Br | 84.6
C-O: CC[O] + [CH2]N1CC1Br | 85.3
C-N: [CH2]OCC + BrC1C[N]1 | 80.4
C-Br: CCOCN1[CH]C1 + [Br] | 74.5
C-H: [CH2]COCN1CC1Br + [H] | 102.7
C-H: C[CH]OCN1CC1Br + [H] | 95.5
C-H: CCO[CH]N1CC1Br + [H] | 94.8
C-H: CCOCN1[CH]C1Br + [H] | 104.0
C-H: CCOCN1C[C]1Br + [H] | 101.3

### O=Cc1csc(O)n1

C-C: [CH]=O + Oc1n[c]cs1 | 100.8
C-O: O=Cc1cs[c]n1 + [OH] | 113.7
C-H: O=[C]c1csc(O)n1 + [H] | 92.2
C-H: O=Cc1[c]sc(O)n1 + [H] | 120.3
O-H: [O]c1nc(C=O)cs1 + [H] | 82.0

### O=Cc1cccc(C(F)(F)F)n1

C-C: [CH]=O + FC(F)(F)c1ccc[c]n1 | 94.0
C-C: O=Cc1ccc[c]n1 + F[C](F)F | 104.1
C-F: O=Cc1cccc([C](F)F)n1 + [F] | 118.7
C-H: O=[C]c1cccc(C(F)(F)F)n1 + [H] | 93.9
C-H: O=Cc1[c]ccc(C(F)(F)F)n1 + [H] | 115.8
C-H: O=Cc1c[c]cc(C(F)(F)F)n1 + [H] | 113.0
C-H: O=Cc1cc[c]c(C(F)(F)F)n1 + [H] | 114.9

### CNS(=O)(=O)CS

C-N: [CH3] + [NH]S(=O)(=O)CS | 89.5
N-S: C[NH] + O=[S](=O)CS | 76.1
C-S: CN[S](=O)=O + [CH2]S | 67.7
C-S: [CH2]S(=O)(=O)NC + [SH] | 77.1
C-H: [CH2]NS(=O)(=O)CS + [H] | 95.6
N-H: C[N]S(=O)(=O)CS + [H] | 101.5
C-H: CNS(=O)(=O)[CH]S + [H] | 92.5
S-H: CNS(=O)(=O)C[S] + [H] | 88.9

### CCOC(=O)Cc1ccccc1

C-C: [CH3] + [CH2]OC(=O)Cc1ccccc1 | 90.5
C-O: [CH2]C + [O]C(=O)Cc1ccccc1 | 89.5
C-O: CC[O] + O=[C]Cc1ccccc1 | 100.2
C-C: CCO[C]=O + [CH2]c1ccccc1 | 80.4
C-C: [CH2]C(=O)OCC + [c]1ccccc1 | 98.4
C-H: [CH2]COC(=O)Cc1ccccc1 + [H] | 102.9
C-H: C[CH]OC(=O)Cc1ccccc1 + [H] | 98.0
C-H: CCOC(=O)[CH]c1ccccc1 + [H] | 84.4
C-H: CCOC(=O)Cc1[c]cccc1 + [H] | 113.0
C-H: CCOC(=O)Cc1c[c]ccc1 + [H] | 112.6
C-H: CCOC(=O)Cc1cc[c]cc1 + [H] | 112.9

### CC(C)(CS)[N+](=O)[O-]

C-C: [CH3] + C[C](CS)[N+](=O)[O-] | 83.9
C-C: C[C](C)[N+](=O)[O-] + [CH2]S | 77.6
C-S: [CH2]C(C)(C)[N+](=O)[O-] + [SH] | 76.0
C-H: [CH2]C(C)(CS)[N+](=O)[O-] + [H] | 102.9
C-H: CC(C)([CH]S)[N+](=O)[O-] + [H] | 94.3
S-H: CC(C)(C[S])[N+](=O)[O-] + [H] | 87.9
C-N: C[C](C)CS + O=[N+][O-] | 60.1

### N#Cc1cnoc1

C-C: [C]#N + [c]1cnoc1 | 139.5
C-H: N#Cc1[c]noc1 + [H] | 119.0
C-H: N#Cc1[c]onc1 + [H] | 120.2